Reaction thermochemistry (calculated, isolated molecules, 298.15 K, ±0.7 kcal/mol)

reaction: reaction enthalpy (kcal/mol), Gibbs energy of reaction (kcal/mol)
COCC(=O)C=C(O)CF + hydrogen ([H][H]) = COCC(O)C=C(O)CF: -8.7, 0.2
COCC(=O)C=C(O)CF + methane (C) = CCF + COCC(=O)C=CO: 5.2, 3.2
COCC(=O)C=C(O)CF + hydrogen chloride (Cl) = COCC(=O)CC(O)(Cl)CF: -5.7, 5.8
COCC(=O)C=C(O)CF + hydrogen cyanide (C#N) = COCC(O)(C#N)C=C(O)CF: -2.5, 8.8
COCC(=O)C=C(O)CF + water (O) = COCC(=O)C(O)C(O)CF: 2.1, 13.4
COCC(=O)C=C(O)CF + hydrogen bromide (Br) = COCC(=O)C(Br)C(O)CF: 0.3, 11.2
COCC(=O)C=C(O)CF + water (O) = COCC(=O)CC(O)(O)CF: -6.1, 5.7
COCC(=O)C=C(O)CF + hydrogen chloride (Cl) = COCC(=O)C(Cl)C(O)CF: 3.3, 14.1
C=C(OC)C1NCCS1 + hydrogen peroxide (OO) = C=C(OC)C1NCCS1=O + water (O): -51.6, -50.3
C=C(OC)C1NCCS1 + water (O) = COC(C)(O)C1NCCS1: -16.9, -5.2
C=C(OC)C1NCCS1 + hydrogen ([H][H]) = COC(C)C1NCCS1: -25.6, -17.3
C=C(OC)C1NCCS1 + hydrogen chloride (Cl) = COC(C)(Cl)C1NCCS1: -15.2, -4.2
C=C(OC)C1NCCS1 + bromine (BrBr) = COC(Br)(CBr)C1NCCS1: -25.5, -13.6
C=C(OC)C1NCCS1 + 1,3-butadiene (C=CC=C) = COC1(C2NCCS2)CC=CCC1: -35.5, -20.2
C=C(OC)C1NCCS1 + hydrogen bromide (Br) = COC(CBr)C1NCCS1: -11.6, -1.3
C=C(OC)C1NCCS1 + methane (C) = methyl vinyl ether (C=COC) + CC1NCCS1: 5.6, 3.6
CC(=O)Nc1ccc(C(C)=O)o1 + hydrogen cyanide (C#N) = CC(=O)Nc1ccc(C(C)(O)C#N)o1: -5.8, 5.9
CC(=O)Nc1ccc(C(C)=O)o1 + chlorine (ClCl) = CC(=O)Nc1ccc(C(=O)CCl)o1 + hydrogen chloride (Cl): -24.1, -23.1
CC(=O)Nc1ccc(C(C)=O)o1 + hydrogen ([H][H]) = CC(=O)Nc1ccc(C(C)O)o1: -10.6, -1.5
CC(=O)Nc1ccc(C(C)=O)o1 + water (O) = acetic acid (CC(=O)O) + CC(=O)c1ccc(N)o1: 1.1, -0.2
CC(=O)Nc1ccc(C(C)=O)o1 + hydroxylamine (NO) = CC(=O)Nc1ccc(C(C)=NO)o1 + water (O): -10.5, -8.2
CC(=O)Nc1ccc(C(C)=O)o1 + chlorine (ClCl) = CC(=O)Nc1cc(Cl)c(C(C)=O)o1 + hydrogen chloride (Cl): -25.7, -24.6
CC(=O)Nc1ccc(C(C)=O)o1 + nitric acid (O[N+](=O)[O-]) = CC(=O)Nc1cc([N+](=O)[O-])c(C(C)=O)o1 + water (O): -21.4, -19.5
CC(=O)Nc1ccc(C(C)=O)o1 + chlorine (ClCl) = CC(=O)c1ccc(NC(=O)CCl)o1 + hydrogen chloride (Cl): -26.4, -25.1
C=CN(C)Cc1ccc(OC)cc1 + nitric acid (O[N+](=O)[O-]) = C=CN(C)Cc1ccc(OC)cc1[N+](=O)[O-] + water (O): -28.1, -26.3
C=CN(C)Cc1ccc(OC)cc1 + hydrogen bromide (Br) = COc1ccc(CN(C)C(C)Br)cc1: -21.1, -10.0
C=CN(C)Cc1ccc(OC)cc1 + chlorine (ClCl) = C=CN(C)Cc1ccc(OC)cc1Cl + hydrogen chloride (Cl): -29.4, -28.7
C=CN(C)Cc1ccc(OC)cc1 + methane (C) = C=CN(C)C + COc1ccc(C)cc1: 4.7, 1.6
C=CN(C)Cc1ccc(OC)cc1 + chlorine (ClCl) = C=CN(C)Cc1ccc(OC)c(Cl)c1 + hydrogen chloride (Cl): -27.5, -26.7
C=CN(C)Cc1ccc(OC)cc1 + chlorine (ClCl) = C=CN(C)Cc1ccc(OCCl)cc1 + hydrogen chloride (Cl): -29.9, -29.0
C=CN(C)Cc1ccc(OC)cc1 + bromine (BrBr) = COc1ccc(CN(C)C(Br)CBr)cc1: -28.7, -16.5
C=CN(C)Cc1ccc(OC)cc1 + water (O) = COc1ccc(CN(C)C(C)O)cc1: -10.7, 0.8